# Computed vibrations (gas phase, harmonic)

## CO[C@@](O)(C#N)CCN, C5H10N2O2

Frequencies (harmonic, cm-1): 69, 102, 141, 157, 198, 212, 269, 289, 317, 380, 425, 491, 525, 586, 621, 740, 809, 868, 898, 953, 987, 1037, 1072, 1099, 1124, 1189, 1200, 1212, 1245, 1305, 1336, 1395, 1426, 1475, 1477, 1502, 1515, 1522, 1524, 1657, 2289, 3029, 3036, 3061, 3113, 3117, 3123, 3162, 3448, 3507, 3594
Zero-point energy: 4.329 eV
Entropy at 298.15 K (vibrations below 60 cm^-1 counted as 60): 405.0 J/(mol K)
Rotational constants (GHz): 2.463, 1.200, 1.026

## O=C(N[C@@H]1C[C@@H](C(=O)O)c2ncccc21)[C@H]1CCCOC1, C15H18N2O4

Frequencies (harmonic, cm-1): 11, 28, 32, 62, 74, 93, 125, 145, 170, 184, 197, 225, 247, 282, 300, 333, 376, 378, 400, 405, 446, 455, 475, 509, 534, 554, 574, 590, 659, 686, 732, 754, 759, 777, 814, 828, 833, 842, 873, 887, 899, 928, 943, 967, 971, 981, 991, 1007, 1011, 1037, 1057, 1067, 1077, 1107, 1121, 1122, 1149, 1175, 1178, 1202, 1212, 1224, 1228, 1241, 1256, 1266, 1280, 1296, 1310, 1317, 1324, 1338, 1346, 1357, 1360, 1369, 1383, 1388, 1410, 1425, 1458, 1479, 1485, 1496, 1498, 1500, 1503, 1516, 1534, 1634, 1639, 1724, 1829, 2986, 3010, 3016, 3035, 3039, 3041, 3080, 3084, 3091, 3095, 3103, 3113, 3132, 3190, 3209, 3221, 3419, 3646
Zero-point energy: 8.789 eV
Entropy at 298.15 K (vibrations below 60 cm^-1 counted as 60): 574.8 J/(mol K)
Rotational constants (GHz): 0.627, 0.148, 0.133

## O=C(N[C@@H]1C[C@H](C(=O)O)c2ncccc21)[C@@H]1CCCOC1, C15H18N2O4

Frequencies (harmonic, cm-1): 13, 28, 31, 66, 69, 92, 113, 147, 165, 183, 211, 230, 249, 251, 297, 335, 375, 401, 402, 422, 443, 454, 470, 502, 533, 552, 576, 607, 640, 664, 727, 753, 766, 777, 792, 814, 831, 837, 872, 874, 897, 938, 956, 966, 974, 982, 992, 1011, 1034, 1043, 1058, 1065, 1092, 1110, 1122, 1138, 1150, 1172, 1190, 1195, 1206, 1222, 1229, 1255, 1259, 1268, 1295, 1302, 1307, 1311, 1320, 1337, 1346, 1350, 1360, 1376, 1386, 1393, 1414, 1424, 1455, 1478, 1486, 1498, 1499, 1499, 1503, 1516, 1538, 1634, 1639, 1728, 1829, 2986, 2993, 3025, 3037, 3040, 3046, 3050, 3060, 3087, 3096, 3099, 3114, 3140, 3190, 3204, 3216, 3430, 3640
Zero-point energy: 8.788 eV
Entropy at 298.15 K (vibrations below 60 cm^-1 counted as 60): 575.9 J/(mol K)
Rotational constants (GHz): 0.645, 0.143, 0.129

## NC(=O)NCc1nccnc1F, C6H7FN4O

Frequencies (harmonic, cm-1): 32, 52, 98, 140, 176, 240, 251, 290, 388, 449, 468, 511, 545, 560, 571, 585, 602, 676, 771, 784, 808, 871, 906, 982, 1006, 1025, 1100, 1108, 1140, 1204, 1218, 1254, 1298, 1309, 1330, 1404, 1464, 1489, 1510, 1544, 1600, 1638, 1640, 1778, 3034, 3072, 3198, 3215, 3585, 3604, 3703
Zero-point energy: 3.858 eV
Entropy at 298.15 K (vibrations below 60 cm^-1 counted as 60): 429.3 J/(mol K)
Rotational constants (GHz): 2.130, 0.497, 0.405

## C[C@@H](c1nnsn1)c1cccc2nncnc12, C10H8N6S

Frequencies (harmonic, cm-1): 9, 33, 72, 111, 147, 175, 182, 221, 245, 283, 292, 401, 431, 438, 478, 520, 546, 564, 586, 621, 634, 686, 708, 724, 794, 797, 823, 843, 860, 873, 900, 956, 965, 980, 1008, 1013, 1025, 1045, 1072, 1106, 1121, 1146, 1197, 1207, 1264, 1290, 1319, 1326, 1343, 1349, 1412, 1416, 1439, 1484, 1491, 1500, 1510, 1521, 1554, 1620, 1651, 3046, 3112, 3128, 3139, 3183, 3200, 3206, 3216
Zero-point energy: 4.870 eV
Entropy at 298.15 K (vibrations below 60 cm^-1 counted as 60): 483.4 J/(mol K)
Rotational constants (GHz): 0.933, 0.255, 0.236

## C[Si](C)(C)[SiH2]OCCCO, C6H18O2Si2

Frequencies (harmonic, cm-1): 14, 28, 40, 53, 110, 116, 136, 154, 169, 172, 173, 196, 201, 215, 263, 298, 370, 433, 497, 498, 523, 634, 685, 707, 708, 728, 750, 763, 769, 839, 863, 866, 866, 906, 916, 956, 978, 999, 1110, 1118, 1149, 1236, 1251, 1287, 1289, 1297, 1308, 1381, 1399, 1424, 1457, 1460, 1461, 1462, 1469, 1470, 1475, 1478, 1515, 1526, 2186, 2191, 2986, 3002, 3024, 3025, 3026, 3037, 3050, 3093, 3096, 3106, 3106, 3108, 3114, 3115, 3116, 3776
Zero-point energy: 6.371 eV
Entropy at 298.15 K (vibrations below 60 cm^-1 counted as 60): 532.0 J/(mol K)
Rotational constants (GHz): 1.562, 0.466, 0.414